Conformers of OB(OCN[C@H]1CC[C@@H]2CCCC[C@H]2C1)c1nn[nH]n1 (computed, gas phase, atoms numbered as in the SMILES, hydrogens last, from a machine-learned potential, ±0.4 kJ/mol)

| conformer | shape | energy above the lowest (kJ/mol) |
| --- | --- | --- |
| 1 | H21-O1-B2-O3 -179°; O1-B2-O3-C4 -1°; B2-O3-C4-N5 -73°; O3-C4-N5-C6 -54°; C4-N5-C6-C7 176°; N5 on C6 equatorial; C10 on C9 equatorial; C13 on C14 equatorial; C8 on C9 equatorial; C15 on C14 equatorial | 0.0 |
| 2 | H21-O1-B2-O3 180°; O1-B2-O3-C4 -179°; B2-O3-C4-N5 126°; O3-C4-N5-C6 61°; C4-N5-C6-C7 149°; N5 on C6 equatorial; C10 on C9 equatorial; C13 on C14 equatorial; C8 on C9 equatorial; C15 on C14 equatorial | 10.5 |
| 3 | H21-O1-B2-O3 -178°; O1-B2-O3-C4 -7°; B2-O3-C4-N5 -83°; O3-C4-N5-C6 -94°; C4-N5-C6-C7 -68°; N5 on C6 equatorial; C10 on C9 equatorial; C13 on C14 equatorial; C8 on C9 equatorial; C15 on C14 equatorial | 17.7 |
| 4 | H21-O1-B2-O3 -178°; O1-B2-O3-C4 -164°; B2-O3-C4-N5 71°; O3-C4-N5-C6 -170°; C4-N5-C6-C7 -49°; N5 on C6 equatorial; C10 on C9 equatorial; C13 on C14 equatorial; C8 on C9 equatorial; C15 on C14 equatorial | 23.1 |